**Conformers of COC(=O)[C@@H]1Cc2cnnnc2[C@H]2CCC[C@@H](S)[C@@H]21 (computed, isolated molecules, atoms numbered as in the SMILES, hydrogens last, from a machine-learned potential, ±0.004 eV)**

conformer	shape	energy above the lowest (eV)
1	C1-O2-C3-O4 -1°; O2-C3-C5-C6 23°; C16-C17-S18-H35 -157°; C12 on C13 equatorial; S18 on C17 equatorial; C5 on C19 equatorial	0.000
2	C1-O2-C3-O4 0°; O2-C3-C5-C6 -35°; C16-C17-S18-H35 -156°; C12 on C13 equatorial; S18 on C17 equatorial; C5 on C19 equatorial	0.040
3	C1-O2-C3-O4 3°; O2-C3-C5-C6 -95°; C16-C17-S18-H35 -59°; C12 on C13 equatorial; S18 on C17 equatorial; C5 on C19 equatorial	0.201
4	C1-O2-C3-O4 -1°; O2-C3-C5-C6 76°; C16-C17-S18-H35 -53°; C12 on C13 equatorial; S18 on C17 equatorial; C5 on C19 equatorial	0.295